# Computed conformers (isolated molecules, atoms numbered as in the SMILES, hydrogens last, machine-learned potential, ±0.1 kcal/mol)

## O=C(Nc1ncccn1)[C@@H]1CC[C@@H]2CCOC[C@@H]2C1

conformer  shape                                                    ΔE (kcal/mol)
1          O1-C2-N3-C4 -178°; C2-N3-C4-N5 178°; O1-C2-C10-C11 22°   0.00
2          O1-C2-N3-C4 175°; C2-N3-C4-N5 -180°; O1-C2-C10-C11 101°  0.25
3          O1-C2-N3-C4 177°; C2-N3-C4-N5 1°; O1-C2-C10-C11 101°     0.28
4          O1-C2-N3-C4 -175°; C2-N3-C4-N5 -3°; O1-C2-C10-C11 21°    0.88

## O=C(Nc1ncccn1)[C@@H]1CCCSC1

conformer  shape                                                                        ΔE (kcal/mol)
1          O1-C2-N3-C4 175°; C2-N3-C4-N5 2°; O1-C2-C10-C11 102°; C2 on C10 equatorial   0.00
2          O1-C2-N3-C4 -177°; C2-N3-C4-N5 -2°; O1-C2-C10-C11 21°; C2 on C10 equatorial  0.02
3          O1-C2-N3-C4 4°; C2-N3-C4-N5 172°; O1-C2-C10-C11 33°; C2 on C10 equatorial    3.55
4          O1-C2-N3-C4 -5°; C2-N3-C4-N5 13°; O1-C2-C10-C11 89°; C2 on C10 equatorial    3.56
5          O1-C2-N3-C4 -179°; C2-N3-C4-N5 -2°; O1-C2-C10-C11 22°                        4.86

## O=C(Nc1ncccn1)c1cc(OC2NCCCN2)n[nH]1

conformer  shape                                                                                                                                                                                    ΔE (kcal/mol)
1          O1-C2-N3-C4 178°; C2-N3-C4-N5 -179°; O1-C2-C10-C11 1°; C11-C12-O13-C14 176°; C12-O13-C14-N15 -168°; O13 on C14 axial; hydrogen bond N19-H···N20 2.29 Å; hydrogen bond N21-H···N9 1.85 Å  0.00
2          O1-C2-N3-C4 0°; C2-N3-C4-N5 -178°; O1-C2-C10-C11 -179°; C11-C12-O13-C14 -175°; C12-O13-C14-N15 -74°; O13 on C14 equatorial                                                               3.58
3          O1-C2-N3-C4 2°; C2-N3-C4-N5 -7°; O1-C2-C10-C11 179°; C11-C12-O13-C14 175°; C12-O13-C14-N15 -169°                                                                                         4.33

## O=C(Nc1ncccn1)c1ccnc2nnccc12

conformer  shape                                                    ΔE (kcal/mol)
1          O1-C2-N3-C4 -163°; C2-N3-C4-N5 -175°; O1-C2-C10-C11 54°  0.00
2          O1-C2-N3-C4 156°; C2-N3-C4-N5 174°; O1-C2-C10-C11 121°   0.31
3          O1-C2-N3-C4 -2°; C2-N3-C4-N5 -18°; O1-C2-C10-C11 141°    1.61
4          O1-C2-N3-C4 1°; C2-N3-C4-N5 -160°; O1-C2-C10-C11 42°     3.06

## O=C(Nc1nccnc1C(=O)O)c1ccncn1

conformer  shape                                                                                                                                                           ΔE (kcal/mol)
1          O1-C2-N3-C4 0°; C2-N3-C4-N5 0°; N8-C9-C10-O11 -180°; C9-C10-O12-H22 0°; O1-C2-C13-C14 0°; hydrogen bond N3-H···O11 1.92 Å; hydrogen bond O12-H···N8 1.96 Å      0.00
2          O1-C2-N3-C4 -4°; C2-N3-C4-N5 -135°; N8-C9-C10-O11 -160°; C9-C10-O12-H22 -3°; O1-C2-C13-C14 -9°; hydrogen bond O12-H···N8 2.01 Å                                 2.61
3          O1-C2-N3-C4 -159°; C2-N3-C4-N5 19°; N8-C9-C10-O11 175°; C9-C10-O12-H22 1°; O1-C2-C13-C14 40°; hydrogen bond N3-H···O11 1.96 Å; hydrogen bond O12-H···N8 1.99 Å  3.69
4          O1-C2-N3-C4 0°; C2-N3-C4-N5 0°; N8-C9-C10-O11 179°; C9-C10-O12-H22 -180°; O1-C2-C13-C14 0°; hydrogen bond N3-H···O11 1.90 Å                                     3.79
5          O1-C2-N3-C4 9°; C2-N3-C4-N5 142°; N8-C9-C10-O11 -40°; C9-C10-O12-H22 180°; O1-C2-C13-C14 5°                                                                     4.98

## O=C(Nc1nccnc1N[C@@H]1CCc2[nH]cnc21)c1ncsn1

conformer  shape                                                                                                                           ΔE (kcal/mol)
1          O1-C2-N3-C4 8°; C2-N3-C4-N5 139°; N8-C9-N10-C11 -6°; C9-N10-C11-C12 -70°; O1-C2-C19-N20 5°; hydrogen bond N10-H···O1 1.89 Å     0.00
2          O1-C2-N3-C4 -8°; C2-N3-C4-N5 -140°; N8-C9-N10-C11 7°; C9-N10-C11-C12 -75°; O1-C2-C19-N20 174°; hydrogen bond N10-H···O1 1.88 Å  0.38
3          O1-C2-N3-C4 9°; C2-N3-C4-N5 146°; N8-C9-N10-C11 -13°; C9-N10-C11-C12 64°; O1-C2-C19-N20 5°; hydrogen bond N10-H···O1 1.80 Å     1.64
4          O1-C2-N3-C4 8°; C2-N3-C4-N5 142°; N8-C9-N10-C11 -5°; C9-N10-C11-C12 -158°; O1-C2-C19-N20 6°; hydrogen bond N10-H···O1 1.84 Å    2.37